# Interaction energies, computed (isolated molecules, molecules kept rigid in the shapes that they have in contact, zero with the same shapes far apart, ±0.4 kJ/mol)

## FCCC(Br)Br and S, Br···S

{"distance_angstrom": 3.70, "interaction_energy_kj_per_mol": -9.3}
{"distance_angstrom": 3.90, "interaction_energy_kj_per_mol": -13.9}
{"distance_angstrom": 4.10, "interaction_energy_kj_per_mol": -15.0}
{"distance_angstrom": 4.30, "interaction_energy_kj_per_mol": -14.3}
{"distance_angstrom": 4.50, "interaction_energy_kj_per_mol": -12.7}
{"distance_angstrom": 4.80, "interaction_energy_kj_per_mol": -10.0}
{"distance_angstrom": 5.10, "interaction_energy_kj_per_mol": -7.6}
{"distance_angstrom": 5.60, "interaction_energy_kj_per_mol": -4.6}
{"distance_angstrom": 6.10, "interaction_energy_kj_per_mol": -2.9}
{"distance_angstrom": 7.10, "interaction_energy_kj_per_mol": -1.2}
{"distance_angstrom": 8.10, "interaction_energy_kj_per_mol": -0.5}
{"distance_angstrom": 10.10, "interaction_energy_kj_per_mol": -0.2}

## CC(C)F and CBr, H···Br

{"distance_angstrom": 2.72, "interaction_energy_kj_per_mol": -7.9}
{"distance_angstrom": 2.92, "interaction_energy_kj_per_mol": -13.3}
{"distance_angstrom": 3.12, "interaction_energy_kj_per_mol": -14.6}
{"distance_angstrom": 3.32, "interaction_energy_kj_per_mol": -13.9}
{"distance_angstrom": 3.52, "interaction_energy_kj_per_mol": -12.3}
{"distance_angstrom": 3.82, "interaction_energy_kj_per_mol": -9.8}
{"distance_angstrom": 4.12, "interaction_energy_kj_per_mol": -7.5}
{"distance_angstrom": 4.62, "interaction_energy_kj_per_mol": -4.8}
{"distance_angstrom": 5.12, "interaction_energy_kj_per_mol": -3.2}
{"distance_angstrom": 6.12, "interaction_energy_kj_per_mol": -1.5}
{"distance_angstrom": 7.12, "interaction_energy_kj_per_mol": -0.8}
{"distance_angstrom": 9.12, "interaction_energy_kj_per_mol": -0.3}